Calculated bond lengths and angles (gas phase, atoms numbered as in the SMILES, hydrogens last):

NCc1ccccc1/C=N/[C@H]1CC[C@H]2[C@@H]1CC[C@@H]1CCCNS[C@H]12

bond: length (Å)
N1-C2: 1.460
C2-C3: 1.511
C3:C4: 1.394
C4:C5: 1.391
C5:C6: 1.388
C6:C7: 1.388
C7:C8: 1.398
C8-C9: 1.470
C9=N10: 1.272
N10-C11: 1.452
C11-C12: 1.542
C12-C13: 1.546
C13-C14: 1.542
C14-C15: 1.535
C15-C16: 1.526
C16-C17: 1.522
C17-C18: 1.530
C18-C19: 1.534
C19-C20: 1.534
C20-C21: 1.524
C21-N22: 1.460
N22-S23: 1.701
S23-C24: 1.815
C8:C3: 1.411
C15-C11: 1.532
C24-C18: 1.530
C24-C14: 1.529
N1-H25: 1.013
N1-H26: 1.012
C2-H27: 1.089
C2-H28: 1.091
C4-H29: 1.083
C5-H30: 1.081
C6-H31: 1.080
C7-H32: 1.083
C9-H33: 1.098
C11-H34: 1.099
C12-H35: 1.090
C12-H36: 1.089
C13-H37: 1.090
C13-H38: 1.089
C14-H39: 1.092
C15-H40: 1.093
C16-H41: 1.095
C16-H42: 1.092
C17-H43: 1.092
C17-H44: 1.095
C18-H45: 1.097
C19-H46: 1.094
C19-H47: 1.092
C20-H48: 1.091
C20-H49: 1.091
C21-H50: 1.093
C21-H51: 1.096
N22-H52: 1.009
C24-H53: 1.094

angle: value (degrees)
N1-C2-C3: 115.6
C2-C3-C4: 118.3
C2-C3-C8: 123.7
C4-C3-C8: 118.0
C3-C4-C5: 122.1
C4-C5-C6: 119.7
C5-C6-C7: 119.1
C6-C7-C8: 121.6
C7-C8-C9: 115.7
C7-C8-C3: 119.4
C9-C8-C3: 124.8
C8-C9-N10: 125.0
C9-N10-C11: 117.5
N10-C11-C12: 109.4

NCc1ccccc1/N=N/[C@@]1([C@H](O)Cl)C[C@@H](O)C1

bond: length (Å)
N1-C2: 1.472
C2-C3: 1.503
C3:C4: 1.391
C4:C5: 1.392
C5:C6: 1.391
C6:C7: 1.389
C7:C8: 1.390
C8-N9: 1.426
N9=N10: 1.245
N10-C11: 1.462
C11-C12: 1.530
C12-O13: 1.363
C12-Cl14: 1.824
C11-C15: 1.545
C15-C16: 1.542
C16-O17: 1.404
C16-C18: 1.543
C8:C3: 1.398
C18-C11: 1.537
N1-H19: 1.013
N1-H20: 1.013
C2-H21: 1.090
C2-H22: 1.093
C4-H23: 1.082
C5-H24: 1.081
C6-H25: 1.081
C7-H26: 1.080
C12-H27: 1.088
O13-H28: 0.982
C15-H29: 1.086
C15-H30: 1.091
C16-H31: 1.088
O17-H32: 0.960
C18-H33: 1.091
C18-H34: 1.087

angle: value (degrees)
N1-C2-C3: 110.3
C2-C3-C4: 121.4
C2-C3-C8: 120.3
C4-C3-C8: 118.2
C3-C4-C5: 120.9
C4-C5-C6: 120.0
C5-C6-C7: 120.0
C6-C7-C8: 119.4
C7-C8-N9: 122.2
C7-C8-C3: 121.4
N9-C8-C3: 116.3
C8-N9-N10: 113.7
N9-N10-C11: 111.5
N10-C11-C12: 109.1